## Tautomeric equilibria (computed, gas phase, 298.15 K, machine-learned potential, ±0.4 kcal/mol)

tautomer A,tautomer B,ΔH (A to B) (kcal/mol),ΔG (A to B) (kcal/mol)
CNC1=CC(=S)CC=C1,CNc1cccc(S)c1,-17.3,-16.9
CNC1=CC(=S)C=CC1,CNc1cccc(S)c1,-15.7,-15.8
CN=C1CC=CC(=S)C1,CNc1cccc(S)c1,-25.7,-25.3
CN=C1C=CCC(S)=C1,CNc1cccc(S)c1,-21.9,-21.9
CC#CCC=CC(=N)O,CC#CCC=CC(N)=O,-10.8,-12.1